Reaction enthalpies from bond strengths, computed (isolated molecules, 298.15 K, bond dissociation enthalpies in kcal/mol, ±0.4 kcal/mol)

COC(O)S + methane (C) -> dimethyl ether (COC) + OCS
Broken: O-C in COC(O)S 85.6, C-H in methane (C) 104.7
Formed: O-C in dimethyl ether (COC) 83.5, C-H in OCS 92.9
ΔH = 190.3 - 176.4 = 13.9 kcal/mol